Geometry, calculated (isolated molecules, Å, at the energy minimum)

CC(C)C[C@](C)(COC(=O)c1c[nH]nn1)c1ccnnc1, C14H19N5O2

40
CC(C)C[C@](C)(COC(=O)c1c[nH]nn1)c1ccnnc1
C 1.844 -2.853 1.192
C 2.541 -2.033 0.113
C 4.050 -2.057 0.334
C 2.079 -0.575 0.057
C 0.600 -0.296 -0.283
C 0.184 -1.074 -1.529
C 0.521 1.201 -0.591
O -0.846 1.510 -0.892
C -1.124 2.807 -1.022
O -0.319 3.699 -0.906
C -2.544 3.036 -1.325
C -3.160 4.256 -1.457
N -4.435 3.937 -1.731
N -4.616 2.601 -1.773
N -3.468 2.053 -1.526
C -0.331 -0.560 0.891
C -1.521 -1.250 0.793
C -2.291 -1.392 1.946
N -1.956 -0.900 3.133
N -0.820 -0.208 3.238
C -0.053 -0.047 2.165
H 1.969 -2.387 2.172
H 0.776 -2.958 1.012
H 2.275 -3.853 1.241
H 2.340 -2.496 -0.857
H 4.576 -1.502 -0.443
H 4.427 -3.080 0.337
H 4.301 -1.607 1.297
H 2.336 -0.096 1.005
H 2.680 -0.070 -0.707
H 0.136 -2.145 -1.335
H -0.787 -0.743 -1.893
H 0.916 -0.909 -2.321
H 0.849 1.804 0.255
H 1.140 1.450 -1.454
H -2.794 5.262 -1.375
H -5.218 4.543 -1.898
H -1.867 -1.672 -0.139
H -3.230 -1.929 1.923
H 0.841 0.534 2.352

Rotational constants (GHz): 0.523, 0.178, 0.153

C=C(C)[C@H]1CC[C@H](C(=O)OC)C1=O, C10H14O3

27
C=C(C)[C@H]1CC[C@H](C(=O)OC)C1=O
C -0.383 -3.101 -1.936
C -0.891 -2.070 -1.257
C -2.249 -2.125 -0.622
C -0.108 -0.801 -1.091
C -0.677 0.467 -1.736
C 0.053 1.601 -1.009
C 0.078 1.151 0.448
C 1.254 1.642 1.247
O 2.353 1.836 0.792
O 0.939 1.799 2.536
C 2.045 2.156 3.376
C 0.104 -0.389 0.365
O 0.258 -1.129 1.300
H -0.942 -4.018 -2.062
H 0.604 -3.053 -2.375
H -2.907 -1.351 -1.018
H -2.171 -1.972 0.456
H -2.718 -3.090 -0.797
H 0.906 -0.953 -1.482
H -1.751 0.532 -1.550
H -0.522 0.484 -2.812
H -0.427 2.569 -1.139
H 1.080 1.680 -1.367
H -0.844 1.410 0.971
H 1.637 2.227 4.377
H 2.812 1.389 3.326
H 2.466 3.106 3.060

Rotational constants (GHz): 1.720, 0.446, 0.407

C=C(C)[C@H]1CC[C@@H](C(=O)OC)C1=O, C10H14O3

27
C=C(C)[C@H]1CC[C@@H](C(=O)OC)C1=O
C 0.818 2.812 2.177
C 0.603 1.954 1.177
C 1.084 2.213 -0.220
C -0.148 0.675 1.413
C -1.549 0.594 0.798
C -1.835 -0.910 0.701
C -0.501 -1.536 0.299
C -0.310 -1.571 -1.197
O -0.814 -0.792 -1.969
O 0.517 -2.554 -1.560
C 0.818 -2.589 -2.961
C 0.558 -0.565 0.868
O 1.743 -0.766 0.866
H 0.484 2.597 3.183
H 1.336 3.746 2.011
H 1.875 1.509 -0.481
H 1.478 3.223 -0.313
H 0.283 2.086 -0.950
H -0.230 0.503 2.493
H -1.545 1.025 -0.203
H -2.286 1.125 1.396
H -2.130 -1.297 1.677
H -2.626 -1.135 -0.010
H -0.315 -2.530 0.699
H -0.090 -2.746 -3.537
H 1.279 -1.654 -3.268
H 1.504 -3.417 -3.089

Rotational constants (GHz): 1.419, 0.533, 0.492

NC(=O)/C=C\c1cccc(CC(=O)O)c1, C11H11NO3

26
NC(=O)/C=C\c1cccc(CC(=O)O)c1
N -1.568 1.478 1.469
C -0.528 1.580 2.339
O -0.547 1.101 3.459
C 0.648 2.379 1.875
C 1.363 2.176 0.760
C 1.143 1.132 -0.254
C 1.390 1.419 -1.601
C 1.145 0.467 -2.580
C 0.650 -0.785 -2.227
C 0.424 -1.098 -0.890
C -0.126 -2.437 -0.496
C -1.535 -2.368 0.044
O -2.158 -1.370 0.297
O -2.034 -3.604 0.234
C 0.691 -0.143 0.087
H -2.233 0.744 1.653
H -1.399 1.678 0.500
H 0.958 3.148 2.570
H 2.193 2.847 0.569
H 1.765 2.396 -1.876
H 1.333 0.699 -3.619
H 0.451 -1.523 -2.993
H -0.126 -3.132 -1.335
H 0.481 -2.901 0.285
H -2.920 -3.489 0.602
H 0.540 -0.394 1.129

Rotational constants (GHz): 0.724, 0.526, 0.335

Brc1cccc(C2CC2)n1, C8H8BrN

18
Brc1cccc(C2CC2)n1
Br -2.341 -2.365 1.788
C -0.766 -1.723 0.946
C 0.332 -2.571 0.868
C 1.463 -2.067 0.241
C 1.442 -0.774 -0.264
C 0.284 -0.012 -0.126
C 0.212 1.371 -0.639
C -1.110 1.901 -1.138
C -0.556 2.403 0.153
N -0.814 -0.494 0.480
H 0.294 -3.567 1.279
H 2.349 -2.678 0.148
H 2.307 -0.354 -0.757
H 1.101 1.711 -1.149
H -1.941 1.215 -1.078
H -1.087 2.552 -1.997
H -1.023 2.049 1.059
H -0.147 3.401 0.185

Rotational constants (GHz): 1.607, 0.584, 0.443

N#C/C=C\Br, C3H2BrN

7
N#C/C=C\Br
N -0.721 -2.265 -0.852
C -0.546 -1.140 -0.635
C -0.357 0.253 -0.396
C 0.465 0.739 0.536
Br 1.495 -0.326 1.666
H -0.919 0.940 -1.013
H 0.583 1.799 0.693

Rotational constants (GHz): 7.884, 1.842, 1.493